## Computed conformers of CCc1ncc(S(=O)(=O)C[C@H](C)CC(=O)O)o1 (gas phase, atoms numbered as in the SMILES, hydrogens last, from a machine-learned potential, ±0.004 eV)

conformer,shape,energy above the lowest (eV)
1,C1-C2-C3-N4 120°; C5-C6-S7-O8 -4°; C6-S7-C10-C11 -87°; S7-C10-C11-C12 179°; C10-C11-C13-C14 55°,0.000
2,C1-C2-C3-N4 -120°; C5-C6-S7-O8 134°; C6-S7-C10-C11 86°; S7-C10-C11-C12 78°; C10-C11-C13-C14 -58°,0.012
3,C1-C2-C3-N4 122°; C5-C6-S7-O8 143°; C6-S7-C10-C11 -95°; S7-C10-C11-C12 -172°; C10-C11-C13-C14 63°,0.058
4,C1-C2-C3-N4 -114°; C5-C6-S7-O8 -139°; C6-S7-C10-C11 63°; S7-C10-C11-C12 -165°; C10-C11-C13-C14 61°,0.074
5,C1-C2-C3-N4 113°; C5-C6-S7-O8 -10°; C6-S7-C10-C11 62°; S7-C10-C11-C12 -167°; C10-C11-C13-C14 61°,0.076